Isomers, calculated (isolated molecules, 298.15 K, from a machine-learned potential, ±0.4 kcal/mol):

C19H17N3O

isomer: ΔH relative to the lowest isomer listed (kcal/mol)
- C#CC1(/C=C\c2ccnc3ccc4nnoc4c23)CCCCC1: 4.1
- C#CC1(/C=C/c2ccnc3ccc4nnoc4c23)CCCCC1: 0.0

C8H13NO2

- NC/C=C/[C@@H]1C[C@@H]1CC(=O)O: 20.4
- CCC[C@@](N)(O)c1ccco1: 11.2
- CC(C)(C)CC(=O)OCC#N: 0.0
- CC#CC[C@@H](CN)C(=O)OC: 33.6
- NC(=O)[C@@H]1C[C@@H](C2CC2)CO1: 13.1
- C=CCC[C@@H](C=O)NC(C)=O: 8.8